## Computed vibrations (gas phase, harmonic)

### C1CC[C@H]2[C@@H](C1)C[C@@H]2CNC1CC1, C12H21N

Harmonic vibrations (cm^-1): 39, 48, 76, 119, 150, 164, 238, 244, 258, 335, 356, 403, 422, 455, 486, 524, 615, 649, 768, 782, 793, 805, 834, 846, 863, 874, 896, 908, 928, 951, 958, 984, 1011, 1036, 1043, 1046, 1048, 1072, 1076, 1080, 1124, 1130, 1137, 1151, 1162, 1173, 1195, 1203, 1211, 1225, 1246, 1255, 1264, 1272, 1278, 1300, 1318, 1338, 1351, 1365, 1376, 1384, 1391, 1402, 1406, 1423, 1459, 1480, 1484, 1488, 1493, 1498, 1509, 1513, 1518, 2943, 3013, 3013, 3017, 3022, 3024, 3035, 3051, 3059, 3060, 3063, 3071, 3075, 3076, 3079, 3120, 3148, 3154, 3239, 3251, 3505
Zero-point energy: 196.9 kcal/mol
Entropy at 298.15 K (vibrations below 60 cm^-1 counted as 60): 462.3 J/(mol K)
Rotational constants (GHz): 2.395, 0.323, 0.306

### C1CC[C@@H]2[C@@H](C1)C[C@H]2CNC1CC1, C12H21N

Harmonic vibrations (cm^-1): 40, 45, 73, 103, 126, 169, 222, 252, 273, 293, 366, 399, 419, 446, 472, 514, 541, 626, 757, 771, 790, 808, 835, 842, 848, 859, 895, 914, 925, 959, 972, 985, 1001, 1037, 1046, 1064, 1072, 1073, 1103, 1105, 1125, 1138, 1141, 1151, 1170, 1192, 1197, 1203, 1212, 1223, 1241, 1246, 1261, 1272, 1280, 1290, 1312, 1333, 1338, 1353, 1358, 1374, 1391, 1400, 1418, 1437, 1459, 1482, 1489, 1493, 1499, 1504, 1512, 1513, 1519, 2935, 2989, 3021, 3028, 3029, 3035, 3039, 3044, 3049, 3059, 3070, 3073, 3076, 3088, 3092, 3117, 3149, 3154, 3239, 3251, 3500
Zero-point energy: 196.7 kcal/mol
Entropy at 298.15 K (vibrations below 60 cm^-1 counted as 60): 467.3 J/(mol K)
Rotational constants (GHz): 1.873, 0.349, 0.311